Calculated effects of one substituent (isolated molecules, 298.15 K, ±0.5 kcal/mol)

Addition of hydrogen cyanide to the carbonyl group with C#N:

substituent: molecule, product, reaction enthalpy (kcal/mol)
methoxycarbonyl: COC(=O)C(=O)CC(=O)O, COC(=O)C(O)(C#N)CC(=O)O, -15.8
propargyl: C#CCC(=O)CC(=O)O, C#CCC(O)(C#N)CC(=O)O, -13.6
4-aminophenyl: Nc1ccc(C(=O)CC(=O)O)cc1, N#CC(O)(CC(=O)O)c1ccc(N)cc1, -8.0
ethyl: CCC(=O)CC(=O)O, CCC(O)(C#N)CC(=O)O, -13.6
isopropenyl: C=C(C)C(=O)CC(=O)O, C=C(C)C(O)(C#N)CC(=O)O, -10.2

Bond dissociation enthalpy:

substituent: molecule, product, bond dissociation enthalpy (kcal/mol)
fluoro: Cc1ccc(CC(F)CN)cc1, [CH2]C(F)Cc1ccc(C)cc1 + [NH2], 87.3
trimethylsilyl: Cc1ccc(CC(CN)[Si](C)(C)C)cc1, [CH2]C(Cc1ccc(C)cc1)[Si](C)(C)C + [NH2], 83.3
hydroxy: Cc1ccc(CC(O)CN)cc1, [CH2]C(O)Cc1ccc(C)cc1 + [NH2], 88.1
isopropenyl: C=C(C)C(CN)Cc1ccc(C)cc1, [CH2]C(Cc1ccc(C)cc1)C(=C)C + [NH2], 86.4
amino: Cc1ccc(CC(N)CN)cc1, [CH2]C(N)Cc1ccc(C)cc1 + [NH2], 86.5

Deprotonation enthalpy:

substituent: molecule, product, deprotonation enthalpy (kcal/mol)
hydroxy: N#CC(O)CC(F)F, N#C[C-](O)CC(F)F, 366.8
H: N#CCCC(F)F, N#C[CH-]CC(F)F, 364.3
fluoro: N#CC(F)CC(F)F, N#C[C-](F)CC(F)F, 361.6
nitro: N#CC(CC(F)F)[N+](=O)[O-], N#C[C-](CC(F)F)[N+](=O)[O-], 318.1
benzyl: N#CC(Cc1ccccc1)CC(F)F, N#C[C-](Cc1ccccc1)CC(F)F, 361.0